# Vibrations of C=C[C@@H](CN)CCOC, C7H15NO, computed (isolated molecules, harmonic)

Harmonic vibrations (cm^-1): 38, 66, 84, 100, 148, 193, 229, 251, 256, 311, 324, 344, 447, 492, 546, 697, 792, 844, 866, 937, 943, 981, 1018, 1025, 1030, 1093, 1098, 1141, 1150, 1176, 1187, 1209, 1234, 1260, 1268, 1302, 1322, 1331, 1370, 1389, 1426, 1428, 1464, 1480, 1481, 1500, 1512, 1519, 1528, 1654, 1691, 2955, 2979, 2992, 3013, 3030, 3046, 3065, 3072, 3085, 3114, 3138, 3143, 3234, 3503, 3592
Zero-point energy: 569.0 kJ/mol
Entropy at 298.15 K (vibrations below 60 cm^-1 counted as 60): 436.8 J/(mol K)
Rotational constants (GHz): 2.517, 0.849, 0.747